# Length of the C-C bond by substituent, calculated (gas phase)

substituent	molecule	length of the C-C bond (Å)
chloro	Cc1cccc(C(=O)NCCl)c1	1.493
trifluoromethyl	Cc1cccc(C(=O)NCC(F)(F)F)c1	1.494
acetamido	CC(=O)NCNC(=O)c1cccc(C)c1	1.494
formyl	Cc1cccc(C(=O)NCC=O)c1	1.495
carboxy	Cc1cccc(C(=O)NCC(=O)O)c1	1.495
acetoxy	CC(=O)OCNC(=O)c1cccc(C)c1	1.495
amino	Cc1cccc(C(=O)NCN)c1	1.496
methylthio	CSCNC(=O)c1cccc(C)c1	1.497
H	CNC(=O)c1cccc(C)c1	1.497
methoxy	COCNC(=O)c1cccc(C)c1	1.497
ethyl	CCCNC(=O)c1cccc(C)c1	1.497
dimethylamino	Cc1cccc(C(=O)NCN(C)C)c1	1.498